Electron affinities of radicals, computed (gas phase, 298.15 K, ±0.6 kcal/mol)

radical: anion | electron affinity (kcal/mol)
[NH]Cc1cnc(N)o1: [NH-]Cc1cnc(N)o1 | 24.6
[NH]c1ncc(CN)o1: [NH-]c1ncc(CN)o1 | 45.9
CC([N]c1oc(O)c(O)c1OCNc1csnn1)c1ccco1: CC([N-]c1oc(O)c(O)c1OCNc1csnn1)c1ccco1 | 37.8
CC(Nc1oc([O])c(O)c1OCNc1csnn1)c1ccco1: CC(Nc1oc([O-])c(O)c1OCNc1csnn1)c1ccco1 | 41.8
CC(Nc1oc(O)c([O])c1OCNc1csnn1)c1ccco1: CC(Nc1oc(O)c([O-])c1OCNc1csnn1)c1ccco1 | 52.6
CC(Nc1oc(O)c(O)c1OC[N]c1csnn1)c1ccco1: CC(Nc1oc(O)c(O)c1OC[N-]c1csnn1)c1ccco1 | 75.3
C[Si](C)(C)C(CN)Cc1ccc([NH])cc1: C[Si](C)(C)C(CN)Cc1ccc([NH-])cc1 | 39.6
[O]C(=O)C(CCc1ccccc1)C1CC1: O=C([O-])C(CCc1ccccc1)C1CC1 | 83.0
O=C(O)[C](CCc1ccccc1)C1CC1: O=C(O)[C-](CCc1ccccc1)C1CC1 | 39.2